Conformers of C1CN[C@H]2CCCSC[C@@H]2C1 (computed, gas phase, atoms numbered as in the SMILES, hydrogens last, from a machine-learned potential, ±0.004 eV)

| conformer | shape | energy above the lowest (eV) |
| --- | --- | --- |
| 1 | C5 on C4 equatorial; C9 on C10 equatorial | 0.000 |
| 2 | C5 on C4 equatorial; C9 on C10 equatorial | 0.076 |
| 3 | differs in other angles | 0.260 |
| 4 | differs in other angles | 0.294 |
| 5 | differs in other angles | 0.302 |